Calculated positions (Å), a relaxed molecule. Atoms in the order of the SMILES, hydrogens last

26
C7H15NO2S
C 0.280 -2.791 -0.930
N 0.055 -1.357 -0.841
C 0.810 -0.660 -1.874
C -1.364 -1.053 -0.952
C -1.640 0.372 -0.524
S -2.537 1.442 -1.361
O -1.031 0.590 0.629
C -0.936 1.917 1.168
C 0.208 1.881 2.154
C 1.514 1.381 1.535
O 1.616 -0.024 1.447
H -0.055 -3.205 -1.891
H 1.343 -2.993 -0.818
H -0.254 -3.295 -0.127
H 0.522 -0.986 -2.884
H 0.638 0.414 -1.801
H 1.871 -0.849 -1.730
H -1.911 -1.711 -0.273
H -1.755 -1.196 -1.966
H -0.741 2.606 0.344
H -1.889 2.186 1.620
H 0.352 2.898 2.528
H -0.041 1.247 3.006
H 2.348 1.697 2.160
H 1.649 1.850 0.551
H 0.949 -0.363 0.830

Bonds of each atom but hydrogen, with their lengths:
C1: N2 1.454, H12 1.099, H13 1.088, H14 1.088
N2: C1 1.454, C3 1.457, C4 1.455
C3: N2 1.457, H15 1.100, H16 1.090, H17 1.087
C4: N2 1.455, C5 1.513, H18 1.092, H19 1.096
C5: C4 1.513, S6 1.628, O7 1.322
S6: C5 1.628
O7: C5 1.322, C8 1.435
C8: O7 1.435, C9 1.511, H20 1.092, H21 1.089
C9: C8 1.511, C10 1.529, H22 1.093, H23 1.091
C10: C9 1.529, O11 1.411, H24 1.089, H25 1.098
O11: C10 1.411, H26 0.970

Double bond: C5=S6

SMILES: CN(C)CC(=S)OCCCO